Calculated positions (Å) and forces (eV/Å, ±0.009), a distorted molecule. Atoms in the order of the SMILES, hydrogens last

CC(C)(C)[C@H]1C(=O)NC(=O)[C@@H]1C1CCC1

Energy above the relaxed shape: 2.438 eV

atom x y z Fx Fy Fz
C1 0.560 2.860 -1.290 1.279 0.991 6.465
C2 -0.127 1.848 -0.311 -1.473 0.318 -0.311
C3 -1.559 1.578 -0.967 1.694 -1.557 3.791
C4 -0.343 2.390 1.125 0.887 4.372 -2.697
C5 0.705 0.565 -0.197 0.524 -0.085 -1.170
C6 2.027 0.794 0.467 5.500 3.879 -1.533
O7 3.026 1.495 0.020 -3.784 -2.517 1.246
N8 2.083 0.227 1.693 -3.837 -1.708 -1.806
C9 0.955 -0.663 1.849 2.011 1.779 1.547
O10 0.805 -1.232 2.890 -0.632 -0.927 0.070
C11 0.141 -0.545 0.635 -3.800 -1.543 -0.971
C12 0.098 -1.930 -0.122 3.499 1.493 1.052
C13 -0.501 -3.080 0.627 0.296 -2.903 1.499
C14 -0.979 -3.516 -0.795 1.343 -5.175 1.456
C15 -0.808 -2.230 -1.313 0.439 5.457 -0.398
H16 1.565 3.130 -0.796 -1.343 -0.266 -1.133
H17 0.703 2.482 -2.191 0.682 -1.853 -3.998
H18 -0.026 3.742 -1.342 -0.613 0.847 -0.090
H19 -2.063 2.496 -0.978 -0.759 1.155 -0.549
H20 -2.126 0.876 -0.301 0.256 0.594 -0.565
H21 -1.388 1.083 -1.858 -0.101 -0.556 -2.167
H22 -0.934 3.379 0.995 0.480 -1.602 0.344
H23 0.620 2.807 1.486 -0.428 -0.766 0.311
H24 -0.858 1.774 1.784 -0.646 -1.212 1.159
H25 0.910 0.224 -1.228 0.011 -0.004 0.356
H26 2.814 0.169 2.321 1.862 0.248 1.098
H27 -0.965 -0.348 0.946 1.838 -0.271 -0.352
H28 1.175 -2.187 -0.372 -0.986 0.247 0.142
H29 0.175 -3.858 1.274 -1.412 2.044 -1.743
H30 -1.335 -2.822 1.295 0.189 0.190 -0.346
H31 -1.908 -3.993 -0.862 -1.385 -0.755 -0.228
H32 -0.196 -4.204 -1.211 -0.735 0.384 0.321
H33 -1.629 -1.561 -1.073 -0.777 -0.082 -0.611
H34 -0.425 -2.009 -2.301 -0.081 -0.214 -0.192